Computed bond lengths and angles (isolated molecules, atoms numbered as in the SMILES, hydrogens last)

**FC(F)(F)O[C@@H]1CCC[C@@H]2CS[C@@H]21**

bond: length (Å)
F1-C2: 1.320
C2-F3: 1.342
C2-F4: 1.342
C2-O5: 1.333
O5-C6: 1.450
C6-C7: 1.511
C7-C8: 1.525
C8-C9: 1.522
C9-C10: 1.529
C10-C11: 1.538
C11-S12: 1.839
S12-C13: 1.838
C13-C6: 1.513
C13-C10: 1.545

angle: value (degrees)
F1-C2-F3: 108.1
F1-C2-F4: 108.3
F1-C2-O5: 108.7
F3-C2-F4: 106.1
F3-C2-O5: 112.6
F4-C2-O5: 112.9
C2-O5-C6: 115.7
O5-C6-C7: 108.1
O5-C6-C13: 108.9
C7-C6-C13: 114.0
C6-C7-C8: 109.3
C7-C8-C9: 109.6
C8-C9-C10: 112.7
C9-C10-C11: 110.9

**FC(F)(F)O[C@@H]1CCC[C@@H]2CS[C@H]21**

bond: length (Å)
F1-C2: 1.321
C2-F3: 1.338
C2-F4: 1.341
C2-O5: 1.335
O5-C6: 1.445
C6-C7: 1.530
C7-C8: 1.535
C8-C9: 1.536
C9-C10: 1.512
C10-C11: 1.531
C11-S12: 1.850
S12-C13: 1.837
C13-C6: 1.502
C13-C10: 1.525

angle: value (degrees)
F1-C2-F3: 108.4
F1-C2-F4: 108.1
F1-C2-O5: 108.3
F3-C2-F4: 106.4
F3-C2-O5: 113.0
F4-C2-O5: 112.5
C2-O5-C6: 116.2
O5-C6-C7: 105.7
O5-C6-C13: 112.8
C7-C6-C13: 106.4
C6-C7-C8: 114.2
C7-C8-C9: 113.5
C8-C9-C10: 105.8
C9-C10-C11: 127.5